Calculated conformers (isolated molecules, atoms numbered as in the SMILES, hydrogens last, ±0.4 kJ/mol)

**COC(=O)[C@H]1CCC[C@@H]1C(C)C**

conformer	shape	relative energy (kJ/mol)
1	C1-O2-C3-O4 0°; O2-C3-C5-C6 98°; C8-C9-C10-C11 57°	0.0
2	C1-O2-C3-O4 0°; O2-C3-C5-C6 -56°; C8-C9-C10-C11 179°	2.8
3	C1-O2-C3-O4 -1°; O2-C3-C5-C6 165°; C8-C9-C10-C11 -58°	4.6

**C1CN[C@H]2CCCC[C@H]2[C@H]2CCC[C@H]2C1**

conformer	shape	relative energy (kJ/mol)
1	N3 on C4 axial; C10 on C9 equatorial	0.0
2	N3 on C4 axial; C10 on C9 equatorial	17.6

**C1CN[C@H]2CCCC[C@H]2[C@H]2CCC[C@@H]2C1**

conformer	shape	relative energy (kJ/mol)
1	N3 on C4 axial; C10 on C9 equatorial	0.0
2	N3 on C4 axial; C10 on C9 equatorial	4.2
3	N3 on C4 axial; C10 on C9 equatorial	11.3

**C1CN[C@H]2CCCC[C@H]2[C@@H]2CCC[C@@H]2C1**

conformer	shape	relative energy (kJ/mol)
1	N3 on C4 equatorial; C10 on C9 axial	0.0
2	N3 on C4 axial; C10 on C9 equatorial	26.4

**ONc1ccc2csnc2c1**

conformer	shape	relative energy (kJ/mol)
1	H12-O1-N2-C3 119°; O1-N2-C3-C4 164°	0.0
2	H12-O1-N2-C3 -127°; O1-N2-C3-C4 46°	3.4
3	H12-O1-N2-C3 -50°; O1-N2-C3-C4 164°	9.2

**C#C[C@H](N)C(=O)NCC#N**

conformer	shape	relative energy (kJ/mol)
1	C2-C3-N4-H13 37°; C2-C3-C5-O6 -81°; C3-C5-N7-C8 178°; C5-N7-C8-C9 -105°	0.0
2	C2-C3-N4-H13 80°; C2-C3-C5-O6 -43°; C3-C5-N7-C8 173°; C5-N7-C8-C9 -105°	0.3
3	C2-C3-N4-H13 79°; C2-C3-C5-O6 -40°; C3-C5-N7-C8 180°; C5-N7-C8-C9 113°; hydrogen bond N7-H···N4 2.12 Å	0.4
4	C2-C3-N4-H13 154°; C2-C3-C5-O6 -79°; C3-C5-N7-C8 -174°; C5-N7-C8-C9 109°	1.6
5	C2-C3-N4-H13 -167°; C2-C3-C5-O6 157°; C3-C5-N7-C8 179°; C5-N7-C8-C9 -108°	1.8